Bond lengths and angles, calculated (isolated molecules, atoms numbered as in the SMILES, hydrogens last)

CC[C@@H]1CC[C@@H]2[C@H](C1)N[C@H]2C(F)(F)F:

bond: length (Å)
C1-C2: 1.523
C2-C3: 1.526
C3-C4: 1.526
C4-C5: 1.523
C5-C6: 1.529
C6-C7: 1.551
C7-C8: 1.515
C7-N9: 1.487
N9-C10: 1.469
C10-C11: 1.508
C11-F12: 1.338
C11-F13: 1.340
C11-F14: 1.341
C8-C3: 1.526
C10-C6: 1.543

angle: value (degrees)
C1-C2-C3: 114.1
C2-C3-C4: 111.2
C2-C3-C8: 111.8
C4-C3-C8: 109.1
C3-C4-C5: 110.6
C4-C5-C6: 112.4
C5-C6-C7: 114.2
C5-C6-C10: 112.0
C7-C6-C10: 85.7
C6-C7-C8: 119.5
C6-C7-N9: 88.1
C8-C7-N9: 116.6
C7-C8-C3: 114.2
C7-N9-C10: 90.8

CC[C@@H]1CC[C@H]2[C@@H](CC[C@H]3C[C@@H](Sc4ccccn4)[C@H]32)C1:

bond: length (Å)
C1-C2: 1.523
C2-C3: 1.532
C3-C4: 1.531
C4-C5: 1.527
C5-C6: 1.526
C6-C7: 1.532
C7-C8: 1.525
C8-C9: 1.525
C9-C10: 1.528
C10-C11: 1.545
C11-C12: 1.553
C12-S13: 1.805
S13-C14: 1.763
C14:C15: 1.403
C15:C16: 1.381
C16:C17: 1.394
C17:C18: 1.384
C18:N19: 1.340
C12-C20: 1.564
C7-C21: 1.524
C21-C3: 1.532
C20-C6: 1.520
C20-C10: 1.548
N19:C14: 1.328

angle: value (degrees)
C1-C2-C3: 114.0
C2-C3-C4: 111.0
C2-C3-C21: 113.4
C4-C3-C21: 109.1
C3-C4-C5: 112.2
C4-C5-C6: 111.2
C5-C6-C7: 112.2
C5-C6-C20: 113.1
C7-C6-C20: 113.3
C6-C7-C8: 109.8
C6-C7-C21: 109.6
C8-C7-C21: 112.7
C7-C8-C9: 110.1
C8-C9-C10: 112.1